## Computed conformers (isolated molecules, atoms numbered as in the SMILES, hydrogens last, from a machine-learned potential, ±0.1 kcal/mol)

### C(=N/c1cncnn1)/[C@H]1SCC[C@@]23CNCN[C@@H]2CCC[C@@H]13

conformer: shape, ΔE (kcal/mol)
- 1: C1-N2-C3-C4 -132°; N2-C1-C9-S10 137°, 0.00
- 2: C1-N2-C3-C4 -129°; N2-C1-C9-S10 110°, 1.84
- 3: C1-N2-C3-C4 -133°; N2-C1-C9-S10 131°, 2.16
- 4: C1-N2-C3-C4 123°; N2-C1-C9-S10 163°, 2.36

### C(=N\c1cncnn1)/[C@H]1SCC[C@]23CNCN[C@H]2CCC[C@H]13

- 1: C1-N2-C3-C4 -141°; N2-C1-C9-S10 -146°; C1 on C9 axial; C14 on C13 axial; C18 on C13 equatorial; C21 on C22 axial; C12 on C13 equatorial; C22 on C13 axial; C19 on C18 equatorial; C12 on C13 axial; C14 on C13 equatorial; N17 on C18 axial; C9 on C22 equatorial; hydrogen bond N15-H···N2 2.29 Å, 0.00
- 2: C1-N2-C3-C4 148°; N2-C1-C9-S10 -167°; C1 on C9 axial; C14 on C13 axial; C18 on C13 equatorial; C21 on C22 axial; C12 on C13 equatorial; C22 on C13 axial; C19 on C18 equatorial; C12 on C13 axial; C14 on C13 equatorial; N17 on C18 axial; C9 on C22 equatorial, 0.69
- 3: C1-N2-C3-C4 -149°; N2-C1-C9-S10 -12°; C1 on C9 axial; C14 on C13 axial; C18 on C13 equatorial; C21 on C22 axial; C12 on C13 equatorial; C22 on C13 axial; C19 on C18 equatorial; C12 on C13 axial; C14 on C13 equatorial; N17 on C18 axial; C9 on C22 equatorial, 2.70

### C(=N/c1cncnn1)/[C@H]1SCCC[C@@H]1Sc1csnn1

- 1: C1-N2-C3-C4 -114°; N2-C1-C9-S10 98°; C13-C14-S15-C16 172°; C14-S15-C16-C17 125°; C1 on C9 equatorial; S15 on C14 equatorial, 0.00
- 2: C1-N2-C3-C4 -126°; N2-C1-C9-S10 136°; C13-C14-S15-C16 165°; C14-S15-C16-C17 -114°; C1 on C9 axial; S15 on C14 axial, 0.50
- 3: C1-N2-C3-C4 122°; N2-C1-C9-S10 -44°; C13-C14-S15-C16 -57°; C14-S15-C16-C17 122°; C1 on C9 equatorial; S15 on C14 equatorial, 2.13
- 4: C1-N2-C3-C4 -114°; N2-C1-C9-S10 83°; C13-C14-S15-C16 -57°; C14-S15-C16-C17 -95°, 2.65
- 5: C1-N2-C3-C4 -114°; N2-C1-C9-S10 87°; C13-C14-S15-C16 -54°; C14-S15-C16-C17 -87°, 3.36

### C(=N\c1cncnn1)/[C@H]1SCCC[C@H]1Sc1csnn1

- 1: C1-N2-C3-C4 -146°; N2-C1-C9-S10 -97°; C13-C14-S15-C16 52°; C14-S15-C16-C17 114°; C1 on C9 axial; S15 on C14 equatorial, 0.00
- 2: C1-N2-C3-C4 144°; N2-C1-C9-S10 -106°; C13-C14-S15-C16 -162°; C14-S15-C16-C17 -170°; C1 on C9 axial; S15 on C14 equatorial, 0.34
- 3: C1-N2-C3-C4 -151°; N2-C1-C9-S10 106°; C13-C14-S15-C16 180°; C14-S15-C16-C17 -141°; C1 on C9 axial; S15 on C14 equatorial, 0.48
- 4: C1-N2-C3-C4 144°; N2-C1-C9-S10 146°; C13-C14-S15-C16 -114°; C14-S15-C16-C17 -113°; C1 on C9 equatorial; S15 on C14 axial, 0.78

### C(=N/c1cncnn1)/c1cc2c(c3c1CCSC3)CCC2

- 1: C1-N2-C3-C4 128°; N2-C1-C9-C10 -52°, 0.00
- 2: C1-N2-C3-C4 127°; N2-C1-C9-C10 -48°, 0.03
- 3: C1-N2-C3-C4 -74°; N2-C1-C9-C10 -46°, 0.55
- 4: C1-N2-C3-C4 -73°; N2-C1-C9-C10 -49°, 0.57

### C(=N\c1cncnn1)/c1cc2c(c3c1CCSC3)CCC2

- 1: C1-N2-C3-C4 -152°; N2-C1-C9-C10 -11°, 0.00
- 2: C1-N2-C3-C4 151°; N2-C1-C9-C10 0°, 0.38
- 3: C1-N2-C3-C4 150°; N2-C1-C9-C10 172°, 0.59
- 4: C1-N2-C3-C4 -147°; N2-C1-C9-C10 -167°, 0.78